Heats of reaction (calculated, gas phase, 298.15 K, ±3 kJ/mol)

| reaction | reaction enthalpy (kJ/mol) | ΔG (kJ/mol) | log10 K |
| --- | --- | --- | --- |
| CS(=O)(=O)C1COC(N)C1 + chlorine (ClCl) -> NC1CC(S(=O)(=O)CCl)CO1 + hydrogen chloride (Cl) | -94 | -93 | 16.2 |
| CS(=O)(=O)C1COC(N)C1 + chlorine (ClCl) -> CS(=O)(=O)C1CC(N)OC1Cl + hydrogen chloride (Cl) | -140 | -136 | 23.9 |